Electron affinities of radicals, calculated (gas phase, 298.15 K, ±0.5 kcal/mol)

radical: anion, electron affinity (kcal/mol)
CC(C)C=CC=C[NH]: CC(C)C=CC=C[NH-], 31.5
CSC=CC=C[NH]: CSC=CC=C[NH-], 35.7
[CH2]S(=O)(=O)C=CC=CN: [CH2-]S(=O)(=O)C=CC=CN, 50.2
CS(=O)(=O)C=CC=C[NH]: CS(=O)(=O)C=CC=C[NH-], 59.4